Bonds broken and formed, calculated (gas phase, 298.15 K, bond dissociation enthalpies in kcal/mol, from a machine-learned potential, ±0.5 kcal/mol)

NC(O)(O)CC1CO1 + Br -> NC(O)(Br)CC1CO1 + O; broken C-O in NC(O)(O)CC1CO1 100.0, Br-H in Br 87.2; formed C-Br in NC(O)(Br)CC1CO1 69.5, O-H in O 118.6; ΔH 187.2 - 188.1 = -0.9 kcal/mol